Proton affinities (calculated, isolated molecules, 298.15 K, ±1.8 kJ/mol):

C#CC1CSCS1

ion formed: atom, proton affinity (kJ/mol)
C#CC1C[SH+]CS1: S, 824
C#CC1CSC[SH+]1: S, 819

O=[N+]([O-])CNCS

O=[N+]([O-])C[NH2+]CS: N, 836

O=CCCC(F)Cl

[OH+]=CCCC(F)Cl: O, 784

O=C(O)C1CCC1=O

O=C1CCC1C(O)=[OH+]: O, 822
O=C(O)C1CCC1=[OH+]: O, 820

O=CNC(=O)O

O=C(O)NC=[OH+]: O, 814
O=CNC(O)=[OH+]: O, 809

O=C(O)c1cocc1F

OC(=[OH+])c1cocc1F: O, 817

CC(=O)N1CCNCC1

CC(=[OH+])N1CCNCC1: O, 923
CC(=O)N1CC[NH2+]CC1: N, 921

N#CCC(=S)OCO

N#CCC(=[SH+])OCO: S, 809
[NH+]#CCC(=S)OCO: N, 781
N#CCC(=S)OC[OH2+]: O, 745

C#CC=CC=O

C#CC=CC=[OH+]: O, 817